Tautomeric equilibria (calculated, gas phase, 298.15 K, ±0.011 to 0.02 eV)

tautomer A: tautomer B | ΔH (A to B) (eV) | ΔG (A to B) (eV)
- [O-][N+](O)=C=NCC(F)(F)F: O=[N+]([O-])C=NCC(F)(F)F | -1.588 | -1.548
- [O-][N+](O)=C=NCc1ccncc1: O=[N+]([O-])C=NCc1ccncc1 | -1.552 | -1.522
- [O-][N+](O)=CN=CCCO: O=[N+]([O-])CN=CCCO | -0.368 | -0.372
- [O-][N+](O)=CN=CCO: O=[N+]([O-])CN=CCO | -0.335 | -0.344
- S=CNCCl: SC=NCCl | 0.363 | 0.356
- CC(O)=CC=NN: CC(=O)CC=NN | 0.000 | -0.020
- CC(=O)C=CNN: CC(=O)CC=NN | -0.061 | -0.022
- C=C(O)CC=NN: CC(=O)CC=NN | -0.500 | -0.496
- C=C(O)C=CNN: CC(=O)CC=NN | -0.790 | -0.794